Acidities, calculated (isolated molecules, 298.15 K, from a machine-learned potential, ±0.03 eV):

CCc1cccc(C(=O)NCN)c1

ion formed,atom,deprotonation enthalpy (eV)
CCc1cccc(C(=O)[N-]CN)c1,N,15.198
CCc1cccc(C(=O)NC[NH-])c1,N,16.539

CCc1cccc(C(=O)NCNC(C)=O)c1

ion formed,atom,deprotonation enthalpy (eV)
CCc1cccc(C(=O)[N-]CNC(C)=O)c1,N,14.964
CCc1cccc(C(=O)NC[N-]C(C)=O)c1,N,15.106
[CH2-]C(=O)NCNC(=O)c1cccc(CC)c1,C,15.847

CCc1cccc(C(=O)NCO)c1

ion formed,atom,deprotonation enthalpy (eV)
CCc1cccc(C(=O)[N-]CO)c1,N,15.057
CCc1cccc(C(=O)NC[O-])c1,O,15.564

CCc1cccc(C(=O)NCOC(C)=O)c1

ion formed,atom,deprotonation enthalpy (eV)
CCc1cccc(C(=O)[N-]COC(C)=O)c1,N,15.116
[CH2-]C(=O)OCNC(=O)c1cccc(CC)c1,C,15.605

CCc1cccc(C(=O)NC[N+](=O)[O-])c1

ion formed,atom,deprotonation enthalpy (eV)
CCc1cccc(C(=O)[N-]C[N+](=O)[O-])c1,N,14.700
CCc1cccc(C(=O)N[CH-][N+](=O)[O-])c1,C,14.845

CCc1cccc(C(=O)NCc2ccccc2)c1

ion formed,atom,deprotonation enthalpy (eV)
CCc1cccc(C(=O)[N-]Cc2ccccc2)c1,N,15.149